# Conformers (calculated, isolated molecules, atoms numbered as in the SMILES, hydrogens last, ±0.1 kcal/mol)

## Clc1ccc(-c2cccnc2[C@H]2CO2)cc1

conformer: shape | energy above the lowest (kcal/mol)
1: C4-C5-C6-C7 -130°; N10-C11-C12-C13 12° | 0.00
2: C4-C5-C6-C7 130°; N10-C11-C12-C13 69° | 2.61

## Clc1ccc(-c2ncccc2C2CCC2)cc1

1: C4-C5-C6-N7 48°; C10-C11-C12-C13 -21° | 0.00
2: C4-C5-C6-N7 -133°; C10-C11-C12-C13 69° | 0.19
3: C4-C5-C6-N7 -134°; C10-C11-C12-C13 77° | 1.22
4: C4-C5-C6-N7 -124°; C10-C11-C12-C13 -10° | 2.38

## Clc1ccc(-c2ncccc2[C@H]2CO2)cc1

1: C4-C5-C6-N7 -39°; C10-C11-C12-C13 -62° | 0.00
2: C4-C5-C6-N7 -138°; C10-C11-C12-C13 18° | 1.52
3: C4-C5-C6-N7 -138°; C10-C11-C12-C13 -103° | 1.65
4: C4-C5-C6-N7 -37°; C10-C11-C12-C13 59° | 3.68

## Clc1cccnc1C1CCC1

conformer: shape; energy above the lowest (kcal/mol)
1: N6-C7-C8-C9 -4°; 0.00
2: N6-C7-C8-C9 2°; 0.69
3: N6-C7-C8-C9 -125°; 2.52

## FC(F)(F)Oc1cccnc1-c1ccccc1

conformer: shape | energy above the lowest (kcal/mol)
1: F1-C2-O5-C6 55°; C2-O5-C6-C7 84°; N10-C11-C12-C13 142° | 0.00
2: F1-C2-O5-C6 46°; C2-O5-C6-C7 58°; N10-C11-C12-C13 41° | 1.09
3: F1-C2-O5-C6 -175°; C2-O5-C6-C7 -10°; N10-C11-C12-C13 -141° | 1.13

## FC(F)(F)Oc1cccnc1OC(F)(F)F

1: F1-C2-O5-C6 -175°; C2-O5-C6-C7 -85°; N10-C11-O12-C13 3°; C11-O12-C13-F14 -63° | 0.00
2: F1-C2-O5-C6 180°; C2-O5-C6-C7 1°; N10-C11-O12-C13 0°; C11-O12-C13-F14 -62° | 0.67
3: F1-C2-O5-C6 -54°; C2-O5-C6-C7 -16°; N10-C11-O12-C13 2°; C11-O12-C13-F14 179° | 0.73
4: F1-C2-O5-C6 -113°; C2-O5-C6-C7 -115°; N10-C11-O12-C13 2°; C11-O12-C13-F14 61° | 1.88

19
FC(F)(F)Oc1cccnc1OC(F)(F)F conformer 1, 0.00 kcal/mol
F -3.4017 -0.9723 -1.4107
C -2.1192 -0.6927 -1.4934
F -1.9663 0.6156 -1.6655
F -1.6214 -1.2919 -2.5775
O -1.5289 -1.1357 -0.3575
C -0.1867 -0.8201 -0.2152
C 0.8014 -1.6068 -0.7642
C 2.1303 -1.2629 -0.5265
C 2.3927 -0.1541 0.2566
N 1.4332 0.6050 0.8041
C 0.1884 0.2740 0.5702
O -0.8431 0.9946 1.1064
C -0.5783 2.1151 1.8387
F 0.1123 1.8520 2.9364
F -1.7530 2.6058 2.1925
F 0.0670 3.0342 1.1388
H 0.5283 -2.4634 -1.3622
H 2.9377 -1.8472 -0.9395
H 3.4075 0.1509 0.4686

19
FC(F)(F)Oc1cccnc1OC(F)(F)F conformer 2, 0.67 kcal/mol
F -3.0815 -1.8364 -1.5471
C -2.1478 -1.8557 -0.6221
F -2.7326 -1.8984 0.5746
F -1.4363 -2.9744 -0.7571
O -1.3957 -0.7459 -0.7866
C -0.3367 -0.5071 0.0627
C 0.0831 -1.3066 1.1048
C 1.1829 -0.8885 1.8555
C 1.8054 0.2981 1.5293
N 1.3980 1.0763 0.5153
C 0.3683 0.6796 -0.1818
O -0.1026 1.4265 -1.2299
C 0.5152 2.5986 -1.5526
F 0.4698 3.4832 -0.5695
F 1.7771 2.4238 -1.9109
F -0.1475 3.0891 -2.5857
H -0.4201 -2.2302 1.3393
H 1.5400 -1.4880 2.6783
H 2.6609 0.6562 2.0834

19
FC(F)(F)Oc1cccnc1OC(F)(F)F conformer 3, 0.73 kcal/mol
F 0.5584 -3.0288 -1.0618
C 1.0744 -2.6875 0.1167
F 2.3888 -2.5334 -0.0542
F 0.8789 -3.6689 0.9690
O 0.4898 -1.5841 0.6317
C 0.4384 -0.4284 -0.1188
C 1.1853 -0.1450 -1.2428
C 1.0076 1.0954 -1.8571
C 0.1003 1.9851 -1.3204
N -0.6256 1.7108 -0.2262
C -0.4549 0.5479 0.3424
O -1.1623 0.2017 1.4638
C -2.0804 1.0702 1.9763
F -2.6085 0.4661 3.0266
F -3.0515 1.3442 1.1199
F -1.5341 2.2062 2.3789
H 1.8891 -0.8587 -1.6393
H 1.5741 1.3529 -2.7384
H -0.0679 2.9543 -1.7665

19
FC(F)(F)Oc1cccnc1OC(F)(F)F conformer 4, 1.88 kcal/mol
F -2.2129 2.2717 -0.6027
C -1.6578 1.4222 -1.4496
F -2.3407 1.4795 -2.5846
F -0.4128 1.8151 -1.6890
O -1.7195 0.1491 -0.9715
C -0.5538 -0.4970 -0.6091
C -0.1444 -1.6047 -1.3160
C 0.9866 -2.2925 -0.8805
C 1.6460 -1.8295 0.2425
N 1.2477 -0.7535 0.9368
C 0.1817 -0.1214 0.5193
O -0.2884 0.9820 1.1792
C 0.3773 1.4578 2.2717
F 1.6160 1.8240 1.9870
F -0.2934 2.5227 2.6726
F 0.4080 0.5833 3.2636
H -0.7088 -1.9138 -2.1833
H 1.3420 -3.1657 -1.4051
H 2.5269 -2.3293 0.6187